# Geometry and vibrations (computed, isolated molecules, Å, at the energy minimum)

## O=[N+]([O-])[C@@H]1CC[C@@](O)(/C=N\OB(O)O)C1, C6H11BN2O6

26
O=[N+]([O-])[C@@H]1CC[C@@](O)(/C=N\OB(O)O)C1
C -0.699 -0.571 0.140
H -2.287 -0.602 1.545
C -1.966 1.379 0.734
O -1.117 1.317 3.441
O 0.119 3.031 2.955
N 0.524 -0.522 -2.043
H 0.314 -2.205 0.023
C 0.214 0.282 1.045
O 2.698 -1.241 -3.396
N -0.505 2.025 2.657
H -1.249 0.320 -1.864
H 1.223 0.395 0.660
H -0.035 2.443 0.700
O 1.492 -1.234 -1.306
H -2.866 -0.439 -0.118
C -2.090 -0.134 0.582
H 4.279 -2.510 -1.999
O 3.541 -2.285 -1.432
C -0.520 1.620 1.212
H -2.096 1.882 -0.224
H 1.917 -0.752 -3.674
H 0.253 -0.235 2.003
O -0.557 -1.956 0.349
C -0.485 -0.226 -1.321
B 2.592 -1.581 -2.092
H -2.693 1.797 1.425

Frequencies (harmonic, cm-1): 20, 28, 41, 62, 89, 124, 156, 202, 242, 262, 311, 319, 392, 403, 418, 438, 500, 503, 524, 547, 612, 640, 647, 676, 682, 722, 743, 803, 836, 874, 891, 910, 949, 966, 984, 993, 1026, 1034, 1059, 1067, 1094, 1138, 1155, 1210, 1243, 1269, 1297, 1321, 1337, 1339, 1354, 1365, 1405, 1412, 1436, 1484, 1488, 1502, 1507, 1615, 1691, 3065, 3074, 3079, 3127, 3136, 3142, 3155, 3165, 3780, 3810, 3890
Zero-point energy: 525.1 kJ/mol
Entropy at 298.15 K (vibrations below 60 cm^-1 counted as 60): 504.1 J/(mol K)
Rotational constants (GHz): 1.174, 0.290, 0.271

## O=[N+]([O-])[C@@H]1CC[C@](O)(/C=N\OB(O)O)C1, C6H11BN2O6

26
O=[N+]([O-])[C@@H]1CC[C@](O)(/C=N\OB(O)O)C1
H -1.101 -0.007 3.233
H -2.930 -0.245 1.143
O -2.280 -1.959 3.768
H 2.698 0.139 -3.562
H -1.919 1.180 1.389
H -1.301 0.539 -0.887
N 1.720 -0.192 -1.669
C 1.324 -0.685 -0.562
N -1.769 -1.870 2.664
C -1.101 -0.572 2.309
H 0.742 1.743 -0.097
O 0.692 1.258 0.734
C -1.904 0.111 1.187
C -1.107 -0.168 -0.084
H -1.307 -1.178 -0.445
H 0.422 -1.899 1.562
H 1.088 -0.483 2.402
H 1.758 -1.656 -0.349
O 1.119 1.059 -1.925
B 1.548 1.601 -3.136
C 0.301 -0.832 1.739
C 0.343 -0.078 0.410
O 2.430 0.979 -3.949
H 1.320 3.153 -4.259
O -1.789 -2.745 1.809
O 1.002 2.807 -3.424

Frequencies (harmonic, cm-1): 13, 36, 39, 57, 95, 145, 161, 204, 219, 270, 283, 306, 381, 402, 414, 474, 498, 500, 528, 568, 592, 639, 642, 681, 684, 749, 762, 790, 858, 874, 889, 907, 945, 966, 984, 996, 1026, 1033, 1060, 1069, 1084, 1122, 1161, 1215, 1234, 1275, 1309, 1322, 1328, 1337, 1359, 1371, 1407, 1412, 1436, 1468, 1484, 1496, 1501, 1610, 1696, 3065, 3082, 3086, 3131, 3141, 3144, 3166, 3173, 3772, 3808, 3890
Zero-point energy: 525.3 kJ/mol
Entropy at 298.15 K (vibrations below 60 cm^-1 counted as 60): 502.8 J/(mol K)
Rotational constants (GHz): 1.830, 0.249, 0.241

## O=[N+]([O-])[C@@H]1CC[C@@H](OC(F)(F)F)C1, C6H8F3NO3

21
O=[N+]([O-])[C@@H]1CC[C@@H](OC(F)(F)F)C1
F 2.959 -2.444 0.220
N -2.065 1.230 -1.367
H -1.348 -1.633 0.137
C 0.295 0.763 -0.725
H -1.087 -0.501 -1.898
H 1.026 0.548 -1.498
C 2.597 -1.195 0.446
C -0.623 -0.001 1.351
O 1.263 -1.135 0.455
O -2.635 1.165 -2.444
F 3.135 -0.805 1.607
H -0.527 -0.649 2.217
H 1.407 0.811 1.168
H -2.589 -0.423 0.459
C -1.530 -0.567 0.259
H 0.194 1.843 -0.627
C -1.084 0.146 -1.030
H -0.986 0.976 1.671
O -2.243 2.103 -0.529
C 0.696 0.190 0.629
F 3.145 -0.420 -0.501

Frequencies (harmonic, cm-1): 23, 35, 45, 83, 111, 183, 231, 296, 346, 352, 429, 447, 488, 578, 625, 631, 668, 686, 747, 763, 841, 868, 880, 931, 942, 961, 980, 1024, 1060, 1090, 1103, 1185, 1203, 1221, 1240, 1272, 1289, 1322, 1328, 1332, 1344, 1365, 1375, 1410, 1419, 1472, 1484, 1495, 1612, 3078, 3083, 3086, 3122, 3135, 3144, 3152, 3165
Zero-point energy: 405.4 kJ/mol
Entropy at 298.15 K (vibrations below 60 cm^-1 counted as 60): 452.2 J/(mol K)
Rotational constants (GHz): 2.006, 0.383, 0.369

## O=[N+]([O-])[C@@H]1CC[C@H](Oc2cc(F)cc(S)n2)SC1, C10H11FN2O3S2

29
O=[N+]([O-])[C@@H]1CC[C@H](Oc2cc(F)cc(S)n2)SC1
C -0.303 3.002 -2.182
F 3.255 2.966 -2.550
H -1.454 -2.180 2.570
H 1.141 4.412 -2.976
C 2.015 2.588 -2.242
H -0.393 -0.019 3.275
O 0.286 -0.175 -0.802
C -0.149 -2.528 0.886
C 0.492 1.038 -1.363
C -0.229 -0.426 2.279
H -1.764 -0.121 -1.054
C -0.446 -1.923 2.252
N 0.451 -2.613 3.250
H 0.885 -2.300 0.618
C 1.817 1.361 -1.653
N -0.547 1.815 -1.615
H 2.629 0.689 -1.427
H -2.569 3.205 -1.983
C -1.028 -0.475 -0.335
O 0.162 -3.766 3.528
H -0.252 -3.610 0.948
H -2.123 -2.246 0.064
S -1.676 4.050 -2.508
S -1.418 0.403 1.197
O 1.409 -1.999 3.693
C -1.093 -1.982 -0.179
C 0.967 3.449 -2.522
H -0.849 -2.434 -1.141
H 0.784 -0.178 1.972

Frequencies (harmonic, cm-1): 23, 29, 30, 49, 103, 151, 158, 163, 201, 211, 220, 246, 259, 266, 312, 352, 368, 385, 427, 440, 495, 510, 520, 588, 606, 654, 671, 680, 731, 739, 758, 799, 829, 834, 850, 893, 910, 918, 933, 944, 978, 992, 1008, 1048, 1083, 1100, 1146, 1151, 1170, 1182, 1239, 1252, 1284, 1291, 1321, 1323, 1342, 1369, 1376, 1383, 1396, 1414, 1447, 1476, 1478, 1480, 1505, 1606, 1636, 1642, 2722, 3053, 3056, 3083, 3100, 3103, 3111, 3120, 3143, 3229, 3242
Zero-point energy: 552.3 kJ/mol
Entropy at 298.15 K (vibrations below 60 cm^-1 counted as 60): 546.9 J/(mol K)
Rotational constants (GHz): 0.680, 0.165, 0.147